Conformers (calculated, isolated molecules, atoms numbered as in the SMILES, hydrogens last, ±0.1 kcal/mol)

CC(=O)N[C@@H]1NCC[C@H]([N+](=O)[O-])N1:

conformer	shape	ΔE (kcal/mol)
1	C1-C2-N4-C5 -177°; C2-N4-C5-N6 -64°; C8-C9-N10-O11 -133°; N4 on C5 axial; N10 on C9 axial; hydrogen bond N4-H···O11 2.01 Å; hydrogen bond N6-H···O3 2.28 Å	0.00
2	C1-C2-N4-C5 -170°; C2-N4-C5-N6 -66°; C8-C9-N10-O11 -87°; N4 on C5 equatorial; N10 on C9 equatorial; hydrogen bond N6-H···O3 2.20 Å	3.27
3	C1-C2-N4-C5 178°; C2-N4-C5-N6 63°; C8-C9-N10-O11 -87°; N4 on C5 equatorial; N10 on C9 equatorial; hydrogen bond N6-H···O3 2.23 Å	4.30
4	C1-C2-N4-C5 16°; C2-N4-C5-N6 -167°; C8-C9-N10-O11 -86°; N4 on C5 equatorial; N10 on C9 equatorial	6.09

COc1cccnc1P(=O)(OC)OC:

conformer	shape	ΔE (kcal/mol)
1	C1-O2-C3-C4 3°; N7-C8-P9-O10 -113°; C8-P9-O11-C12 164°; C8-P9-O13-C14 -85°	0.00
2	C1-O2-C3-C4 81°; N7-C8-P9-O10 -117°; C8-P9-O11-C12 -79°; C8-P9-O13-C14 108°	0.47
3	C1-O2-C3-C4 82°; N7-C8-P9-O10 -120°; C8-P9-O11-C12 -83°; C8-P9-O13-C14 166°	0.71
4	C1-O2-C3-C4 5°; N7-C8-P9-O10 -113°; C8-P9-O11-C12 -84°; C8-P9-O13-C14 -58°	0.89
5	C1-O2-C3-C4 -83°; N7-C8-P9-O10 119°; C8-P9-O11-C12 57°; C8-P9-O13-C14 81°	1.31

O=C(CC(=O)N[C@@H]1C[C@H](NCS)S1)Nc1ccnnc1:

conformer	shape	ΔE (kcal/mol)
1	O1-C2-C3-C4 -144°; C2-C3-C4-O5 -51°; C3-C4-N6-C7 -177°; C4-N6-C7-C8 -125°; C8-C9-N10-C11 -174°; hydrogen bond N14-H···O5 1.91 Å	0.00
2	O1-C2-C3-C4 -147°; C2-C3-C4-O5 -49°; C3-C4-N6-C7 -176°; C4-N6-C7-C8 -154°; C8-C9-N10-C11 82°; hydrogen bond N14-H···O5 1.89 Å	1.25
3	O1-C2-C3-C4 -148°; C2-C3-C4-O5 -47°; C3-C4-N6-C7 -177°; C4-N6-C7-C8 -156°; C8-C9-N10-C11 86°; hydrogen bond N14-H···O5 1.88 Å	4.98
4	O1-C2-C3-C4 -144°; C2-C3-C4-O5 -54°; C3-C4-N6-C7 -176°; C4-N6-C7-C8 -145°; C8-C9-N10-C11 -175°; hydrogen bond N14-H···O5 1.91 Å	5.14
5	O1-C2-C3-C4 -65°; C2-C3-C4-O5 -134°; C3-C4-N6-C7 -174°; C4-N6-C7-C8 -154°; C8-C9-N10-C11 72°; hydrogen bond N6-H···O1 2.07 Å	5.24